Calculated proton affinities (gas phase, 298.15 K, ±0.5 kcal/mol)

CC(=O)N1CCC(Cl)CC1=O

ion formed: atom; proton affinity (kcal/mol)
CC(=[OH+])N1CCC(Cl)CC1=O: O; 213.0
CC(=O)N1CCC(Cl)CC1=[OH+]: O; 210.6

CC(=O)N1CCC(N)CC1=O

CC(=O)N1CCC(N)CC1=[OH+]: O; 219.5
CC(=[OH+])N1CCC(N)CC1=O: O; 217.4
CC(=O)N1CCC([NH3+])CC1=O: N; 212.9

CC(=O)N1CCC(O)CC1=O

CC(=O)N1CCC(O)CC1=[OH+]: O; 217.2
CC(=[OH+])N1CCC(O)CC1=O: O; 216.7
CC(=O)N1CCC([OH2+])CC1=O: O; 184.6

CC(=O)N1CCC(S(C)(=O)=O)CC1=O

CC(=O)N1CCC(S(C)(=O)=O)CC1=[OH+]: O; 216.8
CC(=[OH+])N1CCC(S(C)(=O)=O)CC1=O: O; 216.6
CC(=O)N1CCC(S(C)(=O)=[OH+])CC1=O: O; 197.9